Computed acidities (gas phase, 298.15 K, ±0.5 kcal/mol)

**CC(=O)C=CN(C)Cc1ccc(F)cc1**

ion formed                      atom  deprotonation enthalpy (kcal/mol)
[CH2-]C(=O)C=CN(C)Cc1ccc(F)cc1  C     367.5

**CC(=O)CCN(C)C=CC1CO1**

ion formed                 atom  deprotonation enthalpy (kcal/mol)
CC(=O)[CH-]CN(C)C=CC1CO1   C     356.1
[CH2-]C(=O)CCN(C)C=CC1CO1  C     359.6

**CC(=O)CCN(C)C=C[N+](=O)[O-]**

ion formed                        atom  deprotonation enthalpy (kcal/mol)
CC(=O)[CH-]CN(C)C=C[N+](=O)[O-]   C     342.8
[CH2-]C(=O)CCN(C)C=C[N+](=O)[O-]  C     349.3

**CC(=O)NCN(C)C=CC(N)=O**

ion formed                  atom  deprotonation enthalpy (kcal/mol)
CC(=O)[N-]CN(C)C=CC(N)=O    N     347.3
CC(=O)NCN(C)C=CC([NH-])=O   N     354.7
[CH2-]C(=O)NCN(C)C=CC(N)=O  C     365.4